**Bond lengths and angles (calculated, isolated molecules, atoms numbered as in the SMILES, hydrogens last)**

**CC(=O)NCOC(=O)[C@H](N)OC(C)=O**

bond	length (Å)
C1-C2	1.507
C2=O3	1.213
C2-N4	1.373
N4-C5	1.418
C5-O6	1.447
O6-C7	1.327
C7=O8	1.207
C7-C9	1.522
C9-N10	1.419
C9-O11	1.446
O11-C12	1.348
C12-C13	1.497
C12=O14	1.205
C1-H15	1.088
C1-H16	1.090
C1-H17	1.085
N4-H18	1.005
C5-H19	1.082
C5-H20	1.085
C9-H21	1.086
N10-H22	1.009
N10-H23	1.011
C13-H24	1.084
C13-H25	1.088
C13-H26	1.088

angle	value (degrees)
C1-C2-O3	123.0
C1-C2-N4	114.7
O3-C2-N4	122.3
C2-N4-C5	121.3
N4-C5-O6	112.7
C5-O6-C7	113.9
O6-C7-O8	125.3
O6-C7-C9	111.6
O8-C7-C9	123.0
C7-C9-N10	107.6
C7-C9-O11	109.5
N10-C9-O11	110.2
C9-O11-C12	114.9
O11-C12-C13	111.5

**CC(=O)NCOC(=O)[C@H](N)[N+](=O)[O-]**

bond	length (Å)
C1-C2	1.503
C2=O3	1.212
C2-N4	1.382
N4-C5	1.414
C5-O6	1.457
O6-C7	1.333
C7=O8	1.201
C7-C9	1.518
C9-N10	1.405
C9-N11	1.557
N11=O12	1.214
N11-O13	1.220
C1-H14	1.088
C1-H15	1.084
C1-H16	1.090
N4-H17	1.006
C5-H18	1.084
C5-H19	1.082
C9-H20	1.086
N10-H21	1.009
N10-H22	1.010

angle	value (degrees)
C1-C2-O3	123.8
C1-C2-N4	114.6
O3-C2-N4	121.6
C2-N4-C5	119.6
N4-C5-O6	111.3
C5-O6-C7	114.0
O6-C7-O8	125.7
O6-C7-C9	110.0
O8-C7-C9	124.3
C7-C9-N10	112.4
C7-C9-N11	105.2
N10-C9-N11	114.0
C9-N11-O12	117.2
C9-N11-O13	116.5

**CC(=O)O[C@H](N)C(=O)OCC(F)(F)F**

bond	length (Å)
C1-C2	1.496
C2=O3	1.205
C2-O4	1.349
O4-C5	1.444
C5-N6	1.418
C5-C7	1.522
C7=O8	1.200
C7-O9	1.337
O9-C10	1.419
C10-C11	1.507
C11-F12	1.331
C11-F13	1.332
C11-F14	1.337
C1-H15	1.087
C1-H16	1.089
C1-H17	1.084
C5-H18	1.086
N6-H19	1.009
N6-H20	1.011
C10-H21	1.088
C10-H22	1.087

angle	value (degrees)
C1-C2-O3	126.0
C1-C2-O4	111.5
O3-C2-O4	122.4
C2-O4-C5	114.6
O4-C5-N6	110.5
O4-C5-C7	109.0
N6-C5-C7	107.8
C5-C7-O8	124.2
C5-C7-O9	111.0
O8-C7-O9	124.7
C7-O9-C10	113.8
O9-C10-C11	106.9
C10-C11-F12	112.2
C10-C11-F13	111.9

**CC(=O)O[C@H](N)C(=O)OCCc1ccccc1**

bond	length (Å)
C1-C2	1.498
C2=O3	1.206
C2-O4	1.347
O4-C5	1.466
C5-N6	1.407
C5-C7	1.519
C7=O8	1.203
C7-O9	1.333
O9-C10	1.441
C10-C11	1.520
C11-C12	1.504
C12:C13	1.395
C13:C14	1.390
C14:C15	1.391
C15:C16	1.390
C16:C17	1.391
C17:C12	1.394
C1-H18	1.084
C1-H19	1.088
C1-H20	1.088
C5-H21	1.085
N6-H22	1.008
N6-H23	1.010
C10-H24	1.088
C10-H25	1.087
C11-H26	1.090
C11-H27	1.090
C13-H28	1.083
C14-H29	1.081
C15-H30	1.081
C16-H31	1.081
C17-H32	1.083

angle	value (degrees)
C1-C2-O3	125.5
C1-C2-O4	111.2
O3-C2-O4	123.3
C2-O4-C5	114.3
O4-C5-N6	115.5
O4-C5-C7	101.9
N6-C5-C7	109.7
C5-C7-O8	123.5
C5-C7-O9	111.1
O8-C7-O9	125.5
C7-O9-C10	115.4
O9-C10-C11	110.7
C10-C11-C12	110.2
C11-C12-C13	120.4